**Bond dissociation enthalpy by substituent, calculated (gas phase, 298.15 K, from a machine-learned potential, ±0.6 kcal/mol)**

{"substituent": "propynyl", "molecule": "CC#CCSCc1ccc(C#N)cc1", "product": "[CH2]C#CC + N#Cc1ccc(C[S])cc1", "bond_dissociation_enthalpy_kcal_per_mol": 64.3}
{"substituent": "4-pyridyl", "molecule": "N#Cc1ccc(CSCc2ccncc2)cc1", "product": "N#Cc1ccc(C[S])cc1 + [CH2]c1ccncc1", "bond_dissociation_enthalpy_kcal_per_mol": 65.5}
{"substituent": "4-methylphenyl", "molecule": "Cc1ccc(CSCc2ccc(C#N)cc2)cc1", "product": "[CH2]c1ccc(C)cc1 + N#Cc1ccc(C[S])cc1", "bond_dissociation_enthalpy_kcal_per_mol": 65.5}
{"substituent": "formyl", "molecule": "N#Cc1ccc(CSCC=O)cc1", "product": "N#Cc1ccc(C[S])cc1 + [CH2]C=O", "bond_dissociation_enthalpy_kcal_per_mol": 69.7}
{"substituent": "phenoxy", "molecule": "N#Cc1ccc(CSCOc2ccccc2)cc1", "product": "N#Cc1ccc(C[S])cc1 + [CH2]Oc1ccccc1", "bond_dissociation_enthalpy_kcal_per_mol": 74.8}
{"substituent": "chloromethyl", "molecule": "N#Cc1ccc(CSCCCl)cc1", "product": "N#Cc1ccc(C[S])cc1 + [CH2]CCl", "bond_dissociation_enthalpy_kcal_per_mol": 75.0}
{"substituent": "H", "molecule": "CSCc1ccc(C#N)cc1", "product": "[CH3] + N#Cc1ccc(C[S])cc1", "bond_dissociation_enthalpy_kcal_per_mol": 75.3}
{"substituent": "bromo", "molecule": "N#Cc1ccc(CSCBr)cc1", "product": "N#Cc1ccc(C[S])cc1 + [CH2]Br", "bond_dissociation_enthalpy_kcal_per_mol": 75.4}
{"substituent": "ethyl", "molecule": "CCCSCc1ccc(C#N)cc1", "product": "[CH2]CC + N#Cc1ccc(C[S])cc1", "bond_dissociation_enthalpy_kcal_per_mol": 75.8}
{"substituent": "allyl", "molecule": "C=CCCSCc1ccc(C#N)cc1", "product": "[CH2]CC=C + N#Cc1ccc(C[S])cc1", "bond_dissociation_enthalpy_kcal_per_mol": 76.0}
{"substituent": "benzyl", "molecule": "N#Cc1ccc(CSCCc2ccccc2)cc1", "product": "N#Cc1ccc(C[S])cc1 + [CH2]Cc1ccccc1", "bond_dissociation_enthalpy_kcal_per_mol": 77.9}